Bond lengths and angles (computed, isolated molecules, atoms numbered as in the SMILES, hydrogens last)

**c1cnc2ccc3ncncc3c2c1**

bond	length (Å)
C1:C2	1.404
C2:N3	1.319
N3:C4	1.354
C4:C5	1.435
C5:C6	1.355
C6:C7	1.432
C7:N8	1.354
N8:C9	1.316
C9:N10	1.349
N10:C11	1.320
C11:C12	1.405
C12:C13	1.445
C13:C14	1.406
C14:C1	1.374
C13:C4	1.411
C12:C7	1.406
C1-H15	1.080
C2-H16	1.083
C5-H17	1.080
C6-H18	1.080
C9-H19	1.082
C11-H20	1.083
C14-H21	1.080

angle	value (degrees)
C2-C1-C14	118.9
C1-C2-N3	123.8
C2-N3-C4	117.6
N3-C4-C5	116.9
N3-C4-C13	123.2
C5-C4-C13	119.9
C4-C5-C6	121.3
C5-C6-C7	120.2
C6-C7-N8	118.3
C6-C7-C12	120.1
N8-C7-C12	121.6
C7-N8-C9	116.4
N8-C9-N10	127.3
C9-N10-C11	115.8

**CC(=O)OC(=O)C(=O)Cl**

bond	length (Å)
C1-C2	1.489
C2=O3	1.195
C2-O4	1.385
O4-C5	1.368
C5=O6	1.186
C5-C7	1.535
C7=O8	1.186
C7-Cl9	1.736
C1-H10	1.087
C1-H11	1.083
C1-H12	1.088

angle	value (degrees)
C1-C2-O3	128.0
C1-C2-O4	110.7
O3-C2-O4	121.3
C2-O4-C5	116.3
O4-C5-O6	122.2
O4-C5-C7	113.9
O6-C5-C7	123.2
C5-C7-O8	122.7
C5-C7-Cl9	112.9
O8-C7-Cl9	124.2

**N[C@H](Cc1cccs1)C(=O)O**

bond	length (Å)
N1-C2	1.446
C2-C3	1.537
C3-C4	1.497
C4:C5	1.369
C5:C6	1.422
C6:C7	1.365
C7:S8	1.711
C2-C9	1.521
C9=O10	1.201
C9-O11	1.350
S8:C4	1.722
N1-H12	1.012
N1-H13	1.014
C2-H14	1.093
C3-H15	1.088
C3-H16	1.089
C5-H17	1.080
C6-H18	1.079
C7-H19	1.076
O11-H20	0.966

angle	value (degrees)
N1-C2-C3	110.3
N1-C2-C9	113.3
C3-C2-C9	110.9
C2-C3-C4	113.0
C3-C4-C5	127.9
C3-C4-S8	121.6
C5-C4-S8	110.5
C4-C5-C6	113.1
C5-C6-C7	112.3
C6-C7-S8	111.5
C7-S8-C4	92.5
C2-C9-O10	125.5
C2-C9-O11	111.7
O10-C9-O11	122.8

**COc1cc(CC(=O)O)ccc1F**

bond	length (Å)
C1-O2	1.417
O2-C3	1.351
C3:C4	1.388
C4:C5	1.400
C5-C6	1.512
C6-C7	1.506
C7=O8	1.204
C7-O9	1.347
C5:C10	1.385
C10:C11	1.396
C11:C12	1.374
C12-F13	1.338
C12:C3	1.400
C1-H14	1.084
C1-H15	1.091
C1-H16	1.091
C4-H17	1.080
C6-H18	1.088
C6-H19	1.087
O9-H20	0.966
C10-H21	1.081
C11-H22	1.080

angle	value (degrees)
C1-O2-C3	116.5
O2-C3-C4	125.5
O2-C3-C12	116.2
C4-C3-C12	118.2
C3-C4-C5	120.6
C4-C5-C6	119.1
C4-C5-C10	120.0
C6-C5-C10	121.0
C5-C6-C7	109.6
C6-C7-O8	125.1
C6-C7-O9	112.0
O8-C7-O9	122.8
C5-C10-C11	120.0
C10-C11-C12	119.4

**C=Cc1c[nH]c(C(F)(F)F)n1**

bond	length (Å)
C1=C2	1.335
C2-C3	1.455
C3:C4	1.375
C4:N5	1.370
N5:C6	1.357
C6-C7	1.494
C7-F8	1.330
C7-F9	1.329
C7-F10	1.345
C6:N11	1.305
N11:C3	1.379
C1-H12	1.079
C1-H13	1.080
C2-H14	1.083
C4-H15	1.074
N5-H16	1.004

angle	value (degrees)
C1-C2-C3	123.9
C2-C3-C4	127.3
C2-C3-N11	122.9
C4-C3-N11	109.8
C3-C4-N5	105.9
C4-N5-C6	106.4
N5-C6-C7	122.0
N5-C6-N11	112.8
C7-C6-N11	125.2
C6-C7-F8	112.1
C6-C7-F9	112.2
C6-C7-F10	109.5
F8-C7-F9	107.6
F8-C7-F10	107.5